Conformers, calculated (gas phase, atoms numbered as in the SMILES, hydrogens last, from a machine-learned potential, ±0.4 kJ/mol)

**C#CCN(C)c1cc(C)c2[nH]nnc2c1F**

conformer: shape | energy above the lowest (kJ/mol)
1: C2-C3-N4-C5 -65°; C3-N4-C6-C7 -117° | 0.00
2: C2-C3-N4-C5 173°; C3-N4-C6-C7 114° | 8.14
3: C2-C3-N4-C5 70°; C3-N4-C6-C7 142° | 8.85
4: C2-C3-N4-C5 63°; C3-N4-C6-C7 85° | 9.95
5: C2-C3-N4-C5 -70°; C3-N4-C6-C7 -127° | 13.30

**C#CCN(C)c1ncc(C(=O)O)cc1C**

1: C2-C3-N4-C5 -66°; C3-N4-C6-N7 -123°; C8-C9-C10-O11 -178°; C9-C10-O12-H23 -180° | 0.00
2: C2-C3-N4-C5 62°; C3-N4-C6-N7 -12°; C8-C9-C10-O11 178°; C9-C10-O12-H23 180° | 0.46
3: C2-C3-N4-C5 -66°; C3-N4-C6-N7 -123°; C8-C9-C10-O11 1°; C9-C10-O12-H23 180° | 1.41
4: C2-C3-N4-C5 -60°; C3-N4-C6-N7 -9°; C8-C9-C10-O11 179°; C9-C10-O12-H23 180° | 1.81
5: C2-C3-N4-C5 -59°; C3-N4-C6-N7 -9°; C8-C9-C10-O11 -1°; C9-C10-O12-H23 -180° | 3.35

**C#CCN(C)c1nccc(/C=C/c2cnnnc2)n1**

1: C2-C3-N4-C5 -74°; C3-N4-C6-N7 -169°; C9-C10-C11-C12 174°; C11-C12-C13-C14 175° | 0.00
2: C2-C3-N4-C5 -69°; C3-N4-C6-N7 17°; C9-C10-C11-C12 -178°; C11-C12-C13-C14 3° | 0.30
3: C2-C3-N4-C5 -72°; C3-N4-C6-N7 -168°; C9-C10-C11-C12 -13°; C11-C12-C13-C14 -13° | 5.97

**C#CCN(C)c1nccc(/C=C\c2cnnnc2)n1**

1: C2-C3-N4-C5 -75°; C3-N4-C6-N7 -168°; C9-C10-C11-C12 -167°; C11-C12-C13-C14 56° | 0.00
2: C2-C3-N4-C5 -68°; C3-N4-C6-N7 15°; C9-C10-C11-C12 165°; C11-C12-C13-C14 136° | 0.77
3: C2-C3-N4-C5 -71°; C3-N4-C6-N7 0°; C9-C10-C11-C12 171°; C11-C12-C13-C14 134° | 1.67
4: C2-C3-N4-C5 65°; C3-N4-C6-N7 -175°; C9-C10-C11-C12 159°; C11-C12-C13-C14 -49° | 3.15

**C#CCN([C@H]1CNCCC[C@@H]1P(C)C)[C@H]1C[C@H]1N(C)C**

1: C2-C3-N4-C5 61°; C3-N4-C5-C6 70°; C10-C11-P12-C13 157°; C3-N4-C15-C16 -12°; C16-C17-N18-C19 150° | 0.00
2: C2-C3-N4-C5 78°; C3-N4-C5-C6 -71°; C10-C11-P12-C13 -82°; C3-N4-C15-C16 -147°; C16-C17-N18-C19 -63° | 1.74
3: C2-C3-N4-C5 -80°; C3-N4-C5-C6 -70°; C10-C11-P12-C13 160°; C3-N4-C15-C16 81°; C16-C17-N18-C19 -111° | 3.01
4: C2-C3-N4-C5 -83°; C3-N4-C5-C6 -79°; C10-C11-P12-C13 154°; C3-N4-C15-C16 65°; C16-C17-N18-C19 154° | 9.44
5: C2-C3-N4-C5 60°; C3-N4-C5-C6 60°; C10-C11-P12-C13 58°; C3-N4-C15-C16 -144°; C16-C17-N18-C19 176° | 10.28

**C#CCN([C@H]1CNCCC[C@@H]1P(C)C)[C@@H]1C[C@H]1N(C)C**

1: C2-C3-N4-C5 73°; C3-N4-C5-C6 -83°; C10-C11-P12-C13 156°; C3-N4-C15-C16 152°; C16-C17-N18-C19 -83° | 0.00
2: C2-C3-N4-C5 87°; C3-N4-C5-C6 -67°; C10-C11-P12-C13 178°; C3-N4-C15-C16 -76°; C16-C17-N18-C19 153° | 9.63
3: C2-C3-N4-C5 84°; C3-N4-C5-C6 -72°; C10-C11-P12-C13 36°; C3-N4-C15-C16 149°; C16-C17-N18-C19 -84° | 11.77
4: C2-C3-N4-C5 -72°; C3-N4-C5-C6 90°; C10-C11-P12-C13 -97°; C3-N4-C15-C16 149°; C16-C17-N18-C19 54° | 16.19
5: C2-C3-N4-C5 -154°; C3-N4-C5-C6 -55°; C10-C11-P12-C13 -37°; C3-N4-C15-C16 -85°; C16-C17-N18-C19 153° | 16.58